**Electron affinities of radicals, calculated (isolated molecules, 298.15 K, from a machine-learned potential, ±0.5 kcal/mol)**

radical: anion | electron affinity (kcal/mol)
- [O]c1cnc(S)cn1: [O-]c1cnc(S)cn1 | 69.1
- Oc1cnc([S])cn1: Oc1cnc([S-])cn1 | 61.7
- [CH2]C(=O)ON1CCC(C#N)CC1: [CH2-]C(=O)ON1CCC(C#N)CC1 | 45.2
- CC(=O)ON1CC[C](C#N)CC1: CC(=O)ON1CC[C-](C#N)CC1 | 39.1
- [SiH3]c1cc([S])on1: [SiH3]c1cc([S-])on1 | 68.4
- [O]C(=O)c1cc(Br)cc(C=O)n1: O=Cc1cc(Br)cc(C(=O)[O-])n1 | 94.0
- [CH2]S(=O)(=O)N1CCC(c2ccccc2)CC1=O: [CH2-]S(=O)(=O)N1CCC(c2ccccc2)CC1=O | 58.0
- CS(=O)(=O)N1CCC(c2ccccc2)[CH]C1=O: CS(=O)(=O)N1CCC(c2ccccc2)[CH-]C1=O | 54.3